# Conformers of C[C@H]1N(CCO)CO[C@H]2CCCC[C@@]12CN, calculated (isolated molecules, atoms numbered as in the SMILES, hydrogens last, ±0.1 kcal/mol)

conformer	shape	ΔE (kcal/mol)
1	C2-N3-C4-C5 175°; N3-C4-C5-O6 88°; C4-C5-O6-H25 179°; C13-C14-C15-N16 177°; C14-C15-N16-H39 75°; C1 on C2 equatorial; C4 on N3 equatorial; C10 on C9 equatorial; C13 on C14 axial; C15 on C14 equatorial; O8 on C9 axial; C15 on C14 axial; C2 on C14 equatorial	0.00
2	C2-N3-C4-C5 -128°; N3-C4-C5-O6 61°; C4-C5-O6-H25 -54°; C13-C14-C15-N16 175°; C14-C15-N16-H39 51°; C1 on C2 axial; C4 on N3 equatorial; C10 on C9 axial; C13 on C14 equatorial; C15 on C14 axial; O8 on C9 equatorial; C15 on C14 equatorial; C2 on C14 axial; hydrogen bond O6-H···N16 1.95 Å; hydrogen bond N16-H···O8 2.27 Å	0.04
3	C2-N3-C4-C5 105°; N3-C4-C5-O6 -180°; C4-C5-O6-H25 -68°; C13-C14-C15-N16 40°; C14-C15-N16-H39 172°; C1 on C2 equatorial; C4 on N3 equatorial; C10 on C9 equatorial; C13 on C14 axial; C15 on C14 equatorial; O8 on C9 axial; C15 on C14 axial; C2 on C14 equatorial	0.66
4	C2-N3-C4-C5 -80°; N3-C4-C5-O6 -57°; C4-C5-O6-H25 38°; C13-C14-C15-N16 57°; C14-C15-N16-H39 -80°; hydrogen bond O6-H···N3 2.25 Å	2.06
5	C2-N3-C4-C5 -65°; N3-C4-C5-O6 -48°; C4-C5-O6-H25 24°; C13-C14-C15-N16 59°; C14-C15-N16-H39 72°; hydrogen bond O6-H···N3 2.16 Å	3.59